Computed enthalpies of homolysis (isolated molecules, 298.15 K, machine-learned potential, ±2 kJ/mol)

**COC1C(C(=O)Nc2snnc2O)CCC1S(N)(=O)=O**

| bond | radicals formed | enthalpy of homolysis (kJ/mol) |
| --- | --- | --- |
| C-N | COC1C(C([NH])=O)CCC1S(N)(=O)=O + Oc1[c]snn1 | 500.7 |
| C-O | COC1C(C(=O)Nc2[c]nns2)CCC1S(N)(=O)=O + [OH] (hydroxyl radical) | 486.9 |
| N-H | COC1C(C(=O)Nc2snnc2O)CCC1S([NH])(=O)=O + [H] (hydrogen atom) | 445.4 |
| C-H | COC1C(C(=O)Nc2snnc2O)[CH]CC1S(N)(=O)=O + [H] (hydrogen atom) | 421.1 |
| C-H | COC1[C](S(N)(=O)=O)CCC1C(=O)Nc1snnc1O + [H] (hydrogen atom) | 413.4 |
| C-H | [CH2]OC1C(C(=O)Nc2snnc2O)CCC1S(N)(=O)=O + [H] (hydrogen atom) | 409.0 |
| C-H | COC1C(C(=O)Nc2snnc2O)C[CH]C1S(N)(=O)=O + [H] (hydrogen atom) | 408.7 |
| C-H | CO[C]1C(C(=O)Nc2snnc2O)CCC1S(N)(=O)=O + [H] (hydrogen atom) | 391.8 |
| C-C | COC1[CH]CCC1S(N)(=O)=O + O=[C]Nc1snnc1O | 386.6 |
| C-H | COC1[C](C(=O)Nc2snnc2O)CCC1S(N)(=O)=O + [H] (hydrogen atom) | 384.7 |
| N-H | COC1C(C(=O)[N]c2snnc2O)CCC1S(N)(=O)=O + [H] (hydrogen atom) | 382.9 |
| C-O | [CH3] (methyl radical) + NS(=O)(=O)C1CCC(C(=O)Nc2snnc2O)C1[O] | 363.5 |
| C-O | C[O] (methoxy radical) + NS(=O)(=O)C1[CH]C(C(=O)Nc2snnc2O)CC1 | 353.2 |
| C-N | COC1C([C]=O)CCC1S(N)(=O)=O + [NH]c1snnc1O | 342.2 |
| O-H | COC1C(C(=O)Nc2snnc2[O])CCC1S(N)(=O)=O + [H] (hydrogen atom) | 330.3 |
| N-S | COC1C(C(=O)Nc2snnc2O)CCC1[S](=O)=O + [NH2] (amino radical) | 326.6 |
| C-S | COC1[CH]CCC1C(=O)Nc1snnc1O + N[S](=O)=O | 307.3 |

**NCCC(=O)CC(F)(F)F**

| bond | radicals formed | enthalpy of homolysis (kJ/mol) |
| --- | --- | --- |
| C-F | NCCC(=O)C[C](F)F + [F] (fluorine atom) | 528.5 |
| N-H | [NH]CCC(=O)CC(F)(F)F + [H] (hydrogen atom) | 423.4 |
| C-H | NCCC(=O)[CH]C(F)(F)F + [H] (hydrogen atom) | 410.5 |
| C-H | NC[CH]C(=O)CC(F)(F)F + [H] (hydrogen atom) | 388.2 |
| C-C | [CH2]C(=O)CCN + F[C](F)F | 385.6 |
| C-H | N[CH]CC(=O)CC(F)(F)F + [H] (hydrogen atom) | 383.6 |
| C-N | [NH2] (amino radical) + [CH2]CC(=O)CC(F)(F)F | 364.4 |
| C-C | [CH2]CN + O=[C]CC(F)(F)F | 361.8 |
| C-C | NCC[C]=O + [CH2]C(F)(F)F | 351.6 |
| C-C | [CH2]N + [CH2]C(=O)CC(F)(F)F | 325.7 |

**CC(=O)NCc1ccc([N+](=O)[O-])cc1**

| bond | radicals formed | enthalpy of homolysis (kJ/mol) |
| --- | --- | --- |
| C-H | CC(=O)NCc1c[c]c([N+](=O)[O-])cc1 + [H] (hydrogen atom) | 482.7 |
| C-H | CC(=O)NCc1[c]cc([N+](=O)[O-])cc1 + [H] (hydrogen atom) | 473.3 |
| N-H | CC(=O)[N]Cc1ccc([N+](=O)[O-])cc1 + [H] (hydrogen atom) | 452.4 |
| C-H | [CH2]C(=O)NCc1ccc([N+](=O)[O-])cc1 + [H] (hydrogen atom) | 412.4 |
| C-C | [CH2]NC(C)=O + O=[N+]([O-])c1cc[c]cc1 | 406.2 |
| C-N | C[C]=O (acetyl radical) + [NH]Cc1ccc([N+](=O)[O-])cc1 | 403.0 |
| C-C | [CH3] (methyl radical) + O=[C]NCc1ccc([N+](=O)[O-])cc1 | 373.5 |
| C-N | CC([NH])=O + [CH2]c1ccc([N+](=O)[O-])cc1 | 345.4 |
| C-H | CC(=O)N[CH]c1ccc([N+](=O)[O-])cc1 + [H] (hydrogen atom) | 339.6 |
| C-N | CC(=O)NCc1cc[c]cc1 + O=[N+][O-] | 309.1 |